Tautomers, computed (isolated molecules, 298.15 K, machine-learned potential, ±1.7 kJ/mol):

tautomer A: tautomer B | ΔH (A to B) (kJ/mol) | ΔG (A to B) (kJ/mol) | B at equilibrium (%)
- CSCNC(=O)CC#N: CSCN=C(O)CC#N | 56.5 | 58.6 | <1
- CSCNC(=O)CC#N: CSCNC(O)=CC#N | 65.8 | 66.5 | <1